## Computed bonds broken and formed (gas phase, 298.15 K, bond dissociation enthalpies in kJ/mol, ±2 kJ/mol)

N#CCC1C=C1c1ccccc1 + chloromethane (CCl) -> methane (C) + N#CC(Cl)C1C=C1c1ccccc1; broken H-C in N#CCC1C=C1c1ccccc1 375, C-Cl in chloromethane (CCl) 350; formed H-C in methane (C) 438, C-Cl in N#CC(Cl)C1C=C1c1ccccc1 290; ΔH 725 - 728 = -3 kJ/mol